Heats of reaction (computed, isolated molecules, 298.15 K, from a machine-learned potential, ±5 kJ/mol):

reaction	type	reaction enthalpy (kJ/mol)
NCNC1CCC2CNCCC2(C(=O)c2nn[nH]n2)OC1 + C = CC12CCNCC1CCC(NCN)CO2 + O=Cc1nn[nH]n1	exchange of groups with methane	29.3